## Reaction enthalpies from bond strengths (computed, isolated molecules, 298.15 K, bond dissociation enthalpies in kcal/mol, machine-learned potential, ±0.5 kcal/mol)

CNC(=O)COC(F)(F)F + CCl -> CCNC(=O)COC(F)(F)F + Cl
Broken: C-H in CNC(=O)COC(F)(F)F 94.1, C-Cl in CCl 83.6
Formed: C-C in CCNC(=O)COC(F)(F)F 84.0, H-Cl in Cl 103.0
ΔH = 177.7 - 187.0 = -9.3 kcal/mol